# Computed enthalpies of isomers (isolated molecules, 298.15 K, machine-learned potential, ±0.3 kcal/mol)

## C13H20BN5O5

isomer	relative enthalpy (kcal/mol)
C=C(O/C=N\[C@]1(C)CC[C@@H](B(O)OCN)N1)c1cc(C(=O)O)n[nH]1	0.0
C=C(O/C=N\[C@]1(C)CC[C@H](B(O)OCN)N1)c1cc(C(=O)O)n[nH]1	3.0
C=C(O/C=N/[C@]1(C)CC[C@H](B(O)OCN)N1)c1cc(C(=O)O)n[nH]1	7.1
C=C(O/C=N/[C@]1(C)CC[C@@H](B(O)OCN)N1)c1cc(C(=O)O)n[nH]1	9.7

## C6H14O2Si

isomer	relative enthalpy (kcal/mol)
C[Si](C)(C)CO/C=C\O	0.0
C[Si](C)(C)CO/C=C/O	3.8

## C12H22N4O3

isomer	relative enthalpy (kcal/mol)
O=C(OC1NCCCN1)[C@H]1CCN[C@@H]2NCOC[C@@H]21	0.0
O=C(OC1NCCCN1)[C@H]1CCN[C@H]2NCOC[C@H]21	2.7
O=C(OC1NCCCN1)[C@H]1CCN[C@H]2NCOC[C@@H]21	3.1
O=C(OC1NCCCN1)[C@H]1CCN[C@@H]2NCOC[C@H]21	5.5

## C9H16O2Si

isomer	relative enthalpy (kcal/mol)
CC(=O)CC(=O)/C=C/[Si](C)(C)C	0.0
CC(=O)CC(=O)/C=C\[Si](C)(C)C	1.8